**Enthalpies of homolysis of COCOC(=O)CC(F)(F)F, calculated (isolated molecules, 298.15 K, ±2 kJ/mol)**

{"bond": "C-F", "radicals_formed": "COCOC(=O)C[C](F)F + [F]", "enthalpy_of_homolysis_kj_per_mol": 530.7}
{"bond": "C-H", "radicals_formed": "COCOC(=O)[CH]C(F)(F)F + [H]", "enthalpy_of_homolysis_kj_per_mol": 420.8}
{"bond": "C-H", "radicals_formed": "CO[CH]OC(=O)CC(F)(F)F + [H]", "enthalpy_of_homolysis_kj_per_mol": 411.8}
{"bond": "C-H", "radicals_formed": "[CH2]OCOC(=O)CC(F)(F)F + [H]", "enthalpy_of_homolysis_kj_per_mol": 410.8}
{"bond": "C-O", "radicals_formed": "COC[O] + O=[C]CC(F)(F)F", "enthalpy_of_homolysis_kj_per_mol": 404.7}
{"bond": "C-C", "radicals_formed": "[CH2]C(=O)OCOC + F[C](F)F", "enthalpy_of_homolysis_kj_per_mol": 392.2}
{"bond": "C-O", "radicals_formed": "[CH2]OC + [O]C(=O)CC(F)(F)F", "enthalpy_of_homolysis_kj_per_mol": 383.2}
{"bond": "C-C", "radicals_formed": "COCO[C]=O + [CH2]C(F)(F)F", "enthalpy_of_homolysis_kj_per_mol": 381.3}
{"bond": "C-O", "radicals_formed": "C[O] + [CH2]OC(=O)CC(F)(F)F", "enthalpy_of_homolysis_kj_per_mol": 373.6}
{"bond": "C-O", "radicals_formed": "[CH3] + [O]COC(=O)CC(F)(F)F", "enthalpy_of_homolysis_kj_per_mol": 347.7}